# Deprotonation enthalpy by substituent, calculated (gas phase, 298.15 K, machine-learned potential, ±0.5 kcal/mol)

substituent,molecule,product,deprotonation enthalpy (kcal/mol)
cyano,CC(C)NC(C#N)C(=O)O,CC(C)N[C-](C#N)C(=O)O,335.6
difluoromethyl,CC(C)NC(C(=O)O)C(F)F,CC(C)N[C-](C(=O)O)C(F)F,349.1
silyl,CC(C)NC([SiH3])C(=O)O,CC(C)N[C-]([SiH3])C(=O)O,352.0
propargyl,C#CCC(NC(C)C)C(=O)O,C#CC[C-](NC(C)C)C(=O)O,362.3
aminomethyl,CC(C)NC(CN)C(=O)O,CC(C)N[C-](CN)C(=O)O,363.9
H,CC(C)NCC(=O)O,CC(C)N[CH-]C(=O)O,366.3